# Bond dissociation enthalpy by substituent, computed (gas phase, 298.15 K, from a machine-learned potential, ±0.5 kcal/mol)

substituent,molecule,product,bond dissociation enthalpy (kcal/mol)
2-furyl,OCc1ccco1,[OH] + [CH2]c1ccco1,77.7
4-cyanophenyl,N#Cc1ccc(CO)cc1,[CH2]c1ccc(C#N)cc1 + [OH],80.1
4-(trifluoromethyl)phenyl,OCc1ccc(C(F)(F)F)cc1,[OH] + [CH2]c1ccc(C(F)(F)F)cc1,80.8
isopropenyl,C=C(C)CO,[CH2]C(=C)C + [OH],80.8
cyano,N#CCO,[CH2]C#N + [OH],83.3
methylthio,CSCO,[CH2]SC + [OH],88.1
H,CO,[CH3] + [OH],91.8
cyclopropyl,OCC1CC1,[OH] + [CH2]C1CC1,91.9
amino,NCO,[CH2]N + [OH],92.4
acetamido,CC(=O)NCO,[CH2]NC(C)=O + [OH],93.0
ethyl,CCCO,[CH2]CC + [OH],94.0
isopropyl,CC(C)CO,[CH2]C(C)C + [OH],94.4
tert-butyl,CC(C)(C)CO,[CH2]C(C)(C)C + [OH],94.9
hydroxymethyl,OCCO,[OH] + [CH2]CO,95.7
difluoromethyl,OCC(F)F,[OH] + [CH2]C(F)F,95.8
2-hydroxyethyl,OCCCO,[OH] + [CH2]CCO,95.9
methylsulfinyl,CS(=O)CO,[CH2]S(C)=O + [OH],96.0
carboxymethyl,O=C(O)CCO,[CH2]CC(=O)O + [OH],96.2
2-oxopropyl,CC(=O)CCO,[CH2]CC(C)=O + [OH],96.3
hydroxy,OCO,[OH] + [CH2]O,98.7

substituent,molecule,product,bond dissociation enthalpy (kcal/mol)
phosphono,O=P(O)(O)CCCCF,O=P(O)(O)C[CH]CCF + [H],97.3
methylsulfonyl,CS(=O)(=O)CCCCF,CS(=O)(=O)C[CH]CCF + [H],97.7
hydroxymethyl,OCCCCCF,OCC[CH]CCF + [H],98.0
mercapto,FCCCCS,FCC[CH]CS + [H],98.0
chloro,FCCCCCl,FCC[CH]CCl + [H],98.7
isopropyl,CC(C)CCCCF,CC(C)C[CH]CCF + [H],98.8
H,CCCCF,C[CH]CCF + [H],98.9
ethyl,CCCCCCF,CCC[CH]CCF + [H],99.1
carbamoyl,NC(=O)CCCCF,NC(=O)C[CH]CCF + [H],99.2
methyl,CCCCCF,CC[CH]CCF + [H],99.2
cyclopropyl,FCCCCC1CC1,FCC[CH]CC1CC1 + [H],99.2
aminomethyl,NCCCCCF,NCC[CH]CCF + [H],99.2
vinyl,C=CCCCCF,C=CC[CH]CCF + [H],99.5
acetyl,CC(=O)CCCCF,CC(=O)C[CH]CCF + [H],99.8
acetamido,CC(=O)NCCCCF,CC(=O)NC[CH]CCF + [H],99.8
trifluoromethyl,FCCCCC(F)(F)F,FCC[CH]CC(F)(F)F + [H],100.0
carboxy,O=C(O)CCCCF,O=C(O)C[CH]CCF + [H],100.2
ethynyl,C#CCCCCF,C#CC[CH]CCF + [H],100.4
cyano,N#CCCCCF,N#CC[CH]CCF + [H],100.6
fluoro,FCCCCF,FC[CH]CCF + [H],100.7

substituent,molecule,product,bond dissociation enthalpy (kcal/mol)
methylsulfonyl,CP(C)(=O)CCS(C)(=O)=O,CP(C)(=O)[CH]CS(C)(=O)=O + [H],97.3
H,CCP(C)(C)=O,C[CH]P(C)(C)=O + [H],98.1
phenyl,CP(C)(=O)CCc1ccccc1,CP(C)(=O)[CH]Cc1ccccc1 + [H],98.5
nitro,CP(C)(=O)CC[N+](=O)[O-],CP(C)(=O)[CH]C[N+](=O)[O-] + [H],99.1
dimethylamino,CN(C)CCP(C)(C)=O,CN(C)C[CH]P(C)(C)=O + [H],99.1
methoxycarbonyl,COC(=O)CCP(C)(C)=O,COC(=O)C[CH]P(C)(C)=O + [H],99.2
acetyl,CC(=O)CCP(C)(C)=O,CC(=O)C[CH]P(C)(C)=O + [H],99.3
cyano,CP(C)(=O)CCC#N,CP(C)(=O)[CH]CC#N + [H],100.0